Geometry, calculated (isolated molecules, Å, at the energy minimum):

28
C10H18
H -0.0281 0.9494 3.1297
C 0.9032 0.9874 1.1671
H 0.0559 2.3224 -0.3476
H -0.8426 0.3394 -2.2245
H -0.3238 -2.6721 -1.3235
C -2.2689 -1.8329 -1.1968
H -2.9481 -1.2479 -0.5849
H 1.5304 0.1197 3.0577
H 0.5622 -0.6662 -2.5004
C 0.1339 2.2392 0.7342
H 2.8927 0.1515 0.9541
H -0.9394 -2.5145 0.3221
C 0.9723 0.9846 2.6962
C -0.8837 -2.0186 -0.6486
H -3.6981 -2.1480 -2.7151
C 0.1925 -0.2842 0.7358
H 0.6388 3.1330 1.1060
C 0.1007 0.0149 -1.7823
H 0.7434 0.8805 -1.6751
H -2.0326 -2.8981 -2.9972
C -0.1509 -0.7051 -0.4890
H 1.4689 1.8854 3.0583
H 2.3714 1.0686 -0.4551
C -2.6901 -2.3155 -2.3644
C 2.3382 1.0331 0.6319
H 2.8517 1.9174 1.0139
H -0.8768 2.2249 1.1428
H -0.0730 -0.9481 1.5547
SMILES: C=CC/C(C)=C/C(C)(C)C

28
C10H18
H 2.5981 -0.1341 -0.0621
C -0.7610 -1.4822 1.7914
H 3.7132 0.2144 -2.1656
C -2.7204 -0.0406 1.3220
C 1.4136 2.2480 0.1610
H -3.1959 0.6589 0.6331
H -1.4224 -2.3439 1.9004
H 0.6852 -0.1330 -2.4714
H 1.1920 -1.1756 -0.1924
H 2.3286 2.2226 0.7569
H 1.7030 2.5339 -0.8516
C 0.7475 0.9009 0.1638
H -3.3806 -0.8997 1.4457
H -0.9377 1.6573 1.0706
H -0.6660 -1.5817 -0.9779
C 1.6361 -0.0670 -1.9531
H 0.7595 3.0170 0.5662
C -0.4840 0.7538 0.6710
H 0.2159 -1.8445 1.4761
C -1.3554 -0.4855 0.7906
C 2.7505 0.1358 -2.6539
C 1.5808 -0.1951 -0.4574
H -2.2942 -1.9881 -0.4477
H -0.6440 -1.0162 2.7698
H -2.6179 0.4521 2.2897
H -1.9918 -0.4607 -1.2830
H 2.7295 0.2219 -3.7307
C -1.5822 -1.1685 -0.5617
SMILES: C=CC/C(C)=C\C(C)(C)C

23
C8H14O
H -2.2393 -0.8446 0.6654
H 0.6080 1.5367 -2.0492
C -0.2476 1.9274 -1.4912
O 0.1584 3.0393 -0.7070
C -1.2903 -1.3219 0.4146
H 0.3315 -3.1060 2.9431
H 0.4816 -1.8143 -1.7319
H 1.5105 3.6362 0.6642
C -0.4915 -0.3915 -0.4683
C -0.5571 -1.6734 1.6767
C 0.7479 -0.9972 -1.0578
H 2.1233 2.4243 -0.4822
H -1.8200 1.1837 -0.1730
C -0.9067 0.8657 -0.6665
H -0.4273 -3.7549 1.3876
H 1.0255 1.9338 0.8262
H -1.5160 -2.2424 -0.1306
H -0.3096 -0.8430 2.3300
H 1.3505 -0.2838 -1.6111
C -0.1958 -2.9083 2.0211
H -0.9597 2.3317 -2.2097
H 1.3635 -1.4295 -0.2680
C 1.2600 2.7321 0.1174
SMILES: C=CC/C(C)=C/COC

23
C8H13NO
C 0.9836 -2.0742 0.1298
H 1.3337 3.9641 1.4692
C -0.9595 0.5229 -0.2709
H -0.1749 -1.1916 1.6746
H 0.9669 -0.9091 -1.6264
H -3.0152 -1.9196 -0.2587
O -0.5728 3.2688 -0.1527
H 2.4708 -1.9546 -1.3504
C -1.1963 -0.7887 -0.1641
H 0.8668 0.6103 0.7111
C -2.3066 -1.4353 -0.9332
N 0.1062 1.1676 0.3632
H -2.8475 -0.7097 -1.5371
H -1.5734 1.1856 -0.8623
C 1.5024 -1.6188 -1.0098
H -0.9089 -2.5866 0.9409
C 0.2578 2.5294 0.3372
H 1.5515 -2.7867 0.7185
H 1.9961 2.3214 1.6257
C 1.5414 3.0370 0.9439
C -0.3512 -1.6766 0.7077
H 2.2450 3.2535 0.1413
H -1.9159 -2.2091 -1.5974
SMILES: C=CC/C(C)=C\NC(C)=O

17
C6H10O
C 0.2028 -0.7889 -0.7373
C -0.6872 -0.2708 0.3627
O -1.9874 -0.8328 2.3253
H -1.3756 1.5144 -0.5916
H 1.6479 0.8212 -2.4479
H 2.1521 -0.5240 0.2575
H -2.1425 0.1141 2.3485
H 0.2256 -1.8799 -0.6922
C -0.9538 1.2044 0.3664
H 3.1848 0.8965 -1.4240
C 1.6021 -0.2538 -0.6379
C 2.1761 0.5301 -1.5488
H -0.2124 -0.5116 -1.7107
H -0.9695 -2.1826 1.2182
H -0.0301 1.7670 0.5062
C -1.1805 -1.1238 1.2642
H -1.6524 1.5204 1.1414
SMILES: C=CC/C(C)=C/O